Computed heats of reaction (isolated molecules, 298.15 K, from a machine-learned potential, ±0.9 kcal/mol)

reaction: reaction enthalpy (kcal/mol)
COC(=O)C1(Br)C(Br)C1c1ccc(C(F)(F)F)cc1 ⇌ COC(=O)C1=CC1c1ccc(C(F)(F)F)cc1 + BrBr: 45.4
COC(=O)C1=CC1(Cl)c1ccc(C(F)(F)F)cc1 + Cl ⇌ COC(=O)C1=CC1c1ccc(C(F)(F)F)cc1 + ClCl: 30.3
COC(=O)C1C(Br)C1c1ccc(C(F)(F)F)cc1 ⇌ COC(=O)C1=CC1c1ccc(C(F)(F)F)cc1 + Br: 40.7
COC(=O)C1=CC1c1ccc(C(F)(F)F)cc1[N+](=O)[O-] + O ⇌ COC(=O)C1=CC1c1ccc(C(F)(F)F)cc1 + O[N+](=O)[O-]: 25.9
COC(=O)C1=CC1c1ccc(C)cc1 + FC(F)F ⇌ COC(=O)C1=CC1c1ccc(C(F)(F)F)cc1 + C: -5.6
COC(=O)C1(Br)CC1c1ccc(C(F)(F)F)cc1 ⇌ COC(=O)C1=CC1c1ccc(C(F)(F)F)cc1 + Br: 38.3
COC(=O)C1=CC1c1ccc(C(F)(F)F)c([N+](=O)[O-])c1 + O ⇌ COC(=O)C1=CC1c1ccc(C(F)(F)F)cc1 + O[N+](=O)[O-]: 22.6
COC(=O)C1C(O)C1c1ccc(C(F)(F)F)cc1 ⇌ COC(=O)C1=CC1c1ccc(C(F)(F)F)cc1 + O: 37.7